Distorted molecules, calculated positions (Å), relaxed positions (Å), forces (meV/Å, ±9) and work on the way back, half of force times distance (meV). Atoms in the order of the SMILES, hydrogens last

## N[C@H](O)[C@@H](O)Cc1cccs1

Positions:
N1 -0.311 -1.083 2.859
C2 0.805 -0.505 2.194
O3 1.353 0.486 3.097
C4 0.318 0.195 1.013
O5 1.373 0.819 0.457
C6 -0.160 -0.866 -0.005
C7 -0.592 -0.240 -1.280
C8 0.197 -0.037 -2.454
C9 -0.483 0.703 -3.531
C10 -1.759 1.052 -3.040
S11 -2.071 0.430 -1.464
H12 -0.039 -1.619 3.728
H13 -0.981 -0.395 3.324
H14 1.582 -1.264 2.015
H15 1.903 1.109 2.560
H16 -0.557 0.852 1.225
H17 1.173 1.264 -0.394
H18 0.611 -1.556 -0.247
H19 -0.989 -1.456 0.423
H20 1.188 -0.478 -2.582
H21 -0.015 0.949 -4.427
H22 -2.441 1.528 -3.640

Relaxed positions:
N1 -0.346 -1.113 2.942
C2 0.761 -0.490 2.282
O3 1.355 0.489 3.121
C4 0.293 0.158 0.989
O5 1.407 0.894 0.504
C6 -0.176 -0.873 -0.035
C7 -0.571 -0.223 -1.323
C8 0.189 -0.050 -2.449
C9 -0.477 0.689 -3.467
C10 -1.732 1.072 -3.092
S11 -2.107 0.534 -1.509
H12 -0.017 -1.641 3.738
H13 -0.962 -0.394 3.302
H14 1.496 -1.263 2.040
H15 1.910 1.038 2.558
H16 -0.532 0.842 1.228
H17 1.181 1.237 -0.366
H18 0.644 -1.566 -0.230
H19 -1.000 -1.439 0.397
H20 1.185 -0.456 -2.544
H21 -0.046 0.921 -4.428
H22 -2.456 1.631 -3.660

Forces:
N1 -1502 -1010 2899
C2 70 905 3191
O3 1023 671 -769
C4 -2232 -1566 -2281
O5 2296 2446 -1284
C6 -1734 -54 236
C7 3093 -274 -2117
C8 -867 53 39
C9 -1299 -1209 4873
C10 2852 -1376 -272
S11 -2125 1436 -905
H12 103 569 -1650
H13 1446 -584 -1484
H14 -439 174 -331
H15 -639 -858 604
H16 645 -200 272
H17 -131 -634 862
H18 954 -501 72
H19 332 305 -86
H20 -283 218 238
H21 283 412 -1358
H22 -1846 1076 -751

Work:
N1 162
C2 146
O3 -7
C4 84
O5 101
C6 11
C7 76
C8 3
C9 161
C10 32
S11 133
H12 -13
H13 30
H14 15
H15 28
H16 9
H17 20
H18 19
H19 2
H20 7
H21 -9
H22 77

Sum of the work: 1084 meV. Energy above the relaxed shape: 1076 meV

## CC(=O)N/C=C/C=C/C=C\Br

Positions:
C1 2.321 -4.049 0.093
C2 1.105 -3.245 -0.285
O3 0.172 -3.714 -0.903
N4 1.233 -1.884 0.160
C5 0.116 -1.036 -0.206
C6 0.122 0.259 0.149
C7 -0.959 1.153 -0.185
C8 -0.986 2.458 0.155
C9 -2.083 3.329 -0.189
C10 -2.198 4.629 0.107
Br11 -0.898 5.602 1.061
H12 2.949 -4.164 -0.789
H13 1.998 -5.038 0.406
H14 2.907 -3.587 0.884
H15 1.934 -1.590 0.610
H16 -0.692 -1.488 -0.761
H17 0.958 0.668 0.706
H18 -1.791 0.734 -0.743
H19 -0.160 2.884 0.712
H20 -2.907 2.892 -0.743
H21 -3.047 5.228 -0.176

Relaxed positions:
C1 2.321 -4.049 0.093
C2 1.105 -3.245 -0.285
O3 0.172 -3.714 -0.903
N4 1.137 -1.924 0.099
C5 0.116 -1.036 -0.206
C6 0.122 0.259 0.149
C7 -0.959 1.153 -0.185
C8 -0.986 2.458 0.155
C9 -2.083 3.329 -0.189
C10 -2.198 4.629 0.107
Br11 -0.898 5.602 1.061
H12 2.949 -4.164 -0.789
H13 1.998 -5.038 0.406
H14 2.907 -3.587 0.884
H15 1.934 -1.590 0.610
H16 -0.692 -1.488 -0.761
H17 0.958 0.668 0.706
H18 -1.791 0.734 -0.743
H19 -0.160 2.884 0.712
H20 -2.907 2.892 -0.743
H21 -3.047 5.228 -0.176

Forces:
C1 -54 -264 -73
C2 1182 1034 898
O3 311 853 405
N4 -9897 -4183 -6376
C5 1943 92 1044
C6 -245 45 -116
C7 2 35 14
C8 -20 -11 -13
C9 -16 -25 -4
C10 12 6 8
Br11 3 5 2
H12 14 -11 -12
H13 44 -27 5
H14 -18 19 -2
H15 6478 2690 4157
H16 262 -285 66
H17 -15 -6 -10
H18 2 2 1
H19 15 11 8
H20 13 9 4
H21 -17 13 -9

Work:
C1 0
C2 0
O3 0
N4 753
C5 0
C6 0
C7 0
C8 0
C9 0
C10 0
Br11 0
H12 0
H13 0
H14 0
H15 0
H16 0
H17 0
H18 0
H19 0
H20 0
H21 0

Sum of the work: 753 meV. Energy above the relaxed shape: 695 meV

## CC(C)/C=C/[C@H](O)B(O)O

Positions:
C1 -1.671 1.914 1.768
C2 -1.341 0.466 1.402
C3 -2.426 -0.220 0.523
C4 0.020 0.403 0.771
C5 0.328 -0.122 -0.417
C6 1.721 -0.161 -0.962
O7 1.805 0.547 -2.216
B8 2.220 -1.637 -1.274
O9 2.315 -2.531 -0.257
O10 2.542 -1.994 -2.542
H11 -2.614 1.972 2.310
H12 -1.758 2.520 0.866
H13 -0.892 2.350 2.394
H14 -1.284 -0.105 2.335
H15 -2.545 0.414 -0.394
H16 -2.242 -1.180 0.303
H17 -3.396 -0.086 1.065
H18 0.826 0.829 1.363
H19 -0.443 -0.555 -1.044
H20 2.394 0.302 -0.231
H21 1.404 1.411 -2.099
H22 2.627 -3.386 -0.563
H23 2.426 -1.235 -3.124

Relaxed positions:
C1 -1.671 1.914 1.768
C2 -1.341 0.466 1.402
C3 -2.443 -0.136 0.542
C4 0.020 0.403 0.771
C5 0.328 -0.122 -0.417
C6 1.721 -0.161 -0.962
O7 1.805 0.547 -2.216
B8 2.220 -1.637 -1.274
O9 2.315 -2.531 -0.257
O10 2.542 -1.994 -2.542
H11 -2.614 1.972 2.310
H12 -1.758 2.520 0.866
H13 -0.892 2.350 2.394
H14 -1.284 -0.105 2.335
H15 -2.545 0.414 -0.394
H16 -2.242 -1.180 0.303
H17 -3.396 -0.086 1.065
H18 0.826 0.829 1.363
H19 -0.443 -0.555 -1.044
H20 2.394 0.302 -0.231
H21 1.404 1.411 -2.099
H22 2.627 -3.386 -0.563
H23 2.426 -1.235 -3.124

Forces:
C1 -238 -169 -179
C2 -86 -756 -336
C3 -1324 5536 1134
C4 50 -4 18
C5 19 30 47
C6 -16 21 -3
O7 9 -10 -10
B8 8 4 -4
O9 4 -21 8
O10 0 -5 -5
H11 3 9 -1
H12 -3 20 -6
H13 15 -50 -10
H14 55 31 49
H15 140 -801 482
H16 678 -3383 -751
H17 664 -476 -429
H18 37 17 0
H19 -5 -3 -15
H20 -1 -6 2
H21 -6 7 6
H22 -1 10 2
H23 -2 -2 -1

Work:
C1 0
C2 0
C3 255
C4 0
C5 0
C6 0
O7 0
B8 0
O9 0
O10 0
H11 0
H12 0
H13 0
H14 0
H15 0
H16 0
H17 0
H18 0
H19 0
H20 0
H21 0
H22 0
H23 0

Sum of the work: 255 meV. Energy above the relaxed shape: 237 meV